Calculated bonds broken and formed (gas phase, 298.15 K, bond dissociation enthalpies in kJ/mol, machine-learned potential, ±3 kJ/mol)

COC(=O)CC=CC(=O)CC(=O)OC + hydrogen peroxide, OO → COC(=O)CC=CC(=O)CO + COC(=O)O; broken C-C in COC(=O)CC=CC(=O)CC(=O)OC 363.6, O-O in hydrogen peroxide, OO 209.5; formed C-O in COC(=O)CC=CC(=O)CO 377.6, C-O in COC(=O)O 468.3; ΔH 573.1 - 845.9 = -272.8 kJ/mol